# Conformers, calculated (isolated molecules, atoms numbered as in the SMILES, hydrogens last, ±0.1 kcal/mol)

## O=C(O[C@@H]1NCCCCCO1)c1nc[nH]c1F

conformer: shape | ΔE (kcal/mol)
- 1: O1-C2-O3-C4 2°; C2-O3-C4-N5 -157°; O1-C2-C12-N13 178° | 0.00
- 2: O1-C2-O3-C4 5°; C2-O3-C4-N5 -163°; O1-C2-C12-N13 -179° | 1.65
- 3: O1-C2-O3-C4 6°; C2-O3-C4-N5 -150°; O1-C2-C12-N13 -178° | 1.68
- 4: O1-C2-O3-C4 7°; C2-O3-C4-N5 -152°; O1-C2-C12-N13 3° | 2.52
- 5: O1-C2-O3-C4 -6°; C2-O3-C4-N5 -86°; O1-C2-C12-N13 179° | 3.48

## C[C@@H]1CCc2coc(/C=C\c3nnns3)c21

- 1: O7-C8-C9-C10 1°; C9-C10-C11-N12 -180° | 0.00
- 2: O7-C8-C9-C10 145°; C9-C10-C11-N12 167° | 0.80
- 3: O7-C8-C9-C10 155°; C9-C10-C11-N12 -18° | 1.80
- 4: O7-C8-C9-C10 149°; C9-C10-C11-N12 147° | 2.07

## COc1ccc(-c2cc(P(C)C)n[nH]2)cc1

- 1: C1-O2-C3-C4 -1°; C5-C6-C7-C8 29°; C8-C9-P10-C11 127° | 0.00
- 2: C1-O2-C3-C4 0°; C5-C6-C7-C8 -29°; C8-C9-P10-C11 171° | 0.18
- 3: C1-O2-C3-C4 0°; C5-C6-C7-C8 148°; C8-C9-P10-C11 176° | 0.34
- 4: C1-O2-C3-C4 180°; C5-C6-C7-C8 146°; C8-C9-P10-C11 162° | 0.49
- 5: C1-O2-C3-C4 180°; C5-C6-C7-C8 149°; C8-C9-P10-C11 53° | 0.90

## NC[C@@H](CS)C1CC1

- 1: H9-N1-C2-C3 -177°; N1-C2-C3-C4 51°; C2-C3-C4-S5 58°; C3-C4-S5-H16 -78°; C2-C3-C6-C7 82° | 0.00
- 2: H9-N1-C2-C3 -72°; N1-C2-C3-C4 57°; C2-C3-C4-S5 62°; C3-C4-S5-H16 -71°; C2-C3-C6-C7 83° | 0.92
- 3: H9-N1-C2-C3 -175°; N1-C2-C3-C4 173°; C2-C3-C4-S5 -169°; C3-C4-S5-H16 -65°; C2-C3-C6-C7 153° | 1.39
- 4: H9-N1-C2-C3 66°; N1-C2-C3-C4 -55°; C2-C3-C4-S5 -55°; C3-C4-S5-H16 -173°; C2-C3-C6-C7 151° | 1.60
- 5: H9-N1-C2-C3 56°; N1-C2-C3-C4 175°; C2-C3-C4-S5 -168°; C3-C4-S5-H16 -66°; C2-C3-C6-C7 83° | 1.69